Conformers (computed, gas phase, atoms numbered as in the SMILES, hydrogens last, from a machine-learned potential, ±0.004 eV):

**CC(=O)O/C(=C/OC(F)(F)F)C1CC1**

conformer	shape	energy above the lowest (eV)
1	C1-C2-O4-C5 177°; C2-O4-C5-C6 88°; C5-C6-O7-C8 144°; C6-O7-C8-F9 -61°; O4-C5-C12-C13 34°	0.000
2	C1-C2-O4-C5 -174°; C2-O4-C5-C6 -118°; C5-C6-O7-C8 143°; C6-O7-C8-F9 179°; O4-C5-C12-C13 126°	0.013
3	C1-C2-O4-C5 174°; C2-O4-C5-C6 119°; C5-C6-O7-C8 156°; C6-O7-C8-F9 -59°; O4-C5-C12-C13 -125°	0.024
4	C1-C2-O4-C5 -175°; C2-O4-C5-C6 -95°; C5-C6-O7-C8 -156°; C6-O7-C8-F9 -180°; O4-C5-C12-C13 -145°	0.039
5	C1-C2-O4-C5 177°; C2-O4-C5-C6 112°; C5-C6-O7-C8 -171°; C6-O7-C8-F9 180°; O4-C5-C12-C13 144°	0.089

**CC(=O)O/C(=C\[Si](C)(C)C)C1CC1**

conformer	shape	energy above the lowest (eV)
1	C1-C2-O4-C5 178°; C2-O4-C5-C6 116°; C5-C6-Si7-C8 -179°; O4-C5-C11-C12 -150°	0.000
2	C1-C2-O4-C5 -175°; C2-O4-C5-C6 -104°; C5-C6-Si7-C8 51°; O4-C5-C11-C12 -97°	0.011
3	C1-C2-O4-C5 -178°; C2-O4-C5-C6 -90°; C5-C6-Si7-C8 -32°; O4-C5-C11-C12 -92°	0.033
4	C1-C2-O4-C5 -3°; C2-O4-C5-C6 95°; C5-C6-Si7-C8 178°; O4-C5-C11-C12 -45°	0.139

**CC(=O)O/C(=C/c1ccc(C#N)cc1)C1CC1**

conformer	shape	energy above the lowest (eV)
1	C1-C2-O4-C5 175°; C2-O4-C5-C6 123°; C5-C6-C7-C8 34°; O4-C5-C15-C16 -57°	0.000
2	C1-C2-O4-C5 178°; C2-O4-C5-C6 -84°; C5-C6-C7-C8 -42°; O4-C5-C15-C16 -46°	0.014
3	C1-C2-O4-C5 -177°; C2-O4-C5-C6 -86°; C5-C6-C7-C8 37°; O4-C5-C15-C16 -71°	0.037

**CC(=O)O/C(=C\c1ccc(C#N)cc1)C1CC1**

conformer	shape	energy above the lowest (eV)
1	C1-C2-O4-C5 180°; C2-O4-C5-C6 -86°; C5-C6-C7-C8 -34°; O4-C5-C15-C16 -158°	0.000
2	C1-C2-O4-C5 -174°; C2-O4-C5-C6 -105°; C5-C6-C7-C8 -138°; O4-C5-C15-C16 -164°	0.018
3	C1-C2-O4-C5 -5°; C2-O4-C5-C6 -77°; C5-C6-C7-C8 158°; O4-C5-C15-C16 -34°	0.081